Bond dissociation enthalpy by substituent, computed (isolated molecules, 298.15 K, machine-learned potential, ±0.6 kcal/mol)

substituent	molecule	product	bond dissociation enthalpy (kcal/mol)
benzyl	O=C(C[N+](=O)[O-])OCCc1ccccc1	O=[C]C[N+](=O)[O-] + [O]CCc1ccccc1	101.3
trifluoromethyl	O=C(C[N+](=O)[O-])OCC(F)(F)F	O=[C]C[N+](=O)[O-] + [O]CC(F)(F)F	98.8
acetamido	CC(=O)NCOC(=O)C[N+](=O)[O-]	CC(=O)NC[O] + O=[C]C[N+](=O)[O-]	100.9
tert-butyl	CC(C)(C)COC(=O)C[N+](=O)[O-]	CC(C)(C)C[O] + O=[C]C[N+](=O)[O-]	100.9
acetoxy	CC(=O)OCOC(=O)C[N+](=O)[O-]	CC(=O)OC[O] + O=[C]C[N+](=O)[O-]	96.3
methoxycarbonyl	COC(=O)COC(=O)C[N+](=O)[O-]	COC(=O)C[O] + O=[C]C[N+](=O)[O-]	102.0
carbamoyl	NC(=O)COC(=O)C[N+](=O)[O-]	NC(=O)C[O] + O=[C]C[N+](=O)[O-]	99.2
isopropyl	CC(C)COC(=O)C[N+](=O)[O-]	CC(C)C[O] + O=[C]C[N+](=O)[O-]	101.0
acetyl	CC(=O)COC(=O)C[N+](=O)[O-]	CC(=O)C[O] + O=[C]C[N+](=O)[O-]	99.5
dimethylamino	CN(C)COC(=O)C[N+](=O)[O-]	CN(C)C[O] + O=[C]C[N+](=O)[O-]	101.2
H	COC(=O)C[N+](=O)[O-]	C[O] + O=[C]C[N+](=O)[O-]	100.6
ethynyl	C#CCOC(=O)C[N+](=O)[O-]	C#CC[O] + O=[C]C[N+](=O)[O-]	99.9

substituent	molecule	product	bond dissociation enthalpy (kcal/mol)
carboxy	CCCSC(=O)CC(=O)O	CC[CH]SC(=O)CC(=O)O + [H]	96.4
mercapto	CCCSC(=O)CS	CC[CH]SC(=O)CS + [H]	95.4
phenyl	CCCSC(=O)Cc1ccccc1	CC[CH]SC(=O)Cc1ccccc1 + [H]	95.6
H	CCCSC(C)=O	CC[CH]SC(C)=O + [H]	95.3
fluoro	CCCSC(=O)CF	CC[CH]SC(=O)CF + [H]	95.4
ethynyl	C#CCC(=O)SCCC	C#CCC(=O)S[CH]CC + [H]	95.6

substituent	molecule	product	bond dissociation enthalpy (kcal/mol)
H	CN(C)CC(=O)Nc1ccccc1	CN(C)CC(=O)Nc1[c]cccc1 + [H]	113.1
aminomethyl	CN(C)CC(=O)Nc1cccc(CN)c1	CN(C)CC(=O)Nc1[c]c(CN)ccc1 + [H]	112.9
methylthio	CSc1cccc(NC(=O)CN(C)C)c1	CSc1[c]c(NC(=O)CN(C)C)ccc1 + [H]	112.3
methyl	Cc1cccc(NC(=O)CN(C)C)c1	Cc1[c]c(NC(=O)CN(C)C)ccc1 + [H]	113.2
carbamoyl	CN(C)CC(=O)Nc1cccc(C(N)=O)c1	CN(C)CC(=O)Nc1[c]c(C(N)=O)ccc1 + [H]	110.5
vinyl	C=Cc1cccc(NC(=O)CN(C)C)c1	C=Cc1[c]c(NC(=O)CN(C)C)ccc1 + [H]	112.8
methylsulfonyl	CN(C)CC(=O)Nc1cccc(S(C)(=O)=O)c1	CN(C)CC(=O)Nc1[c]c(S(C)(=O)=O)ccc1 + [H]	115.1
acetoxy	CC(=O)Oc1cccc(NC(=O)CN(C)C)c1	CC(=O)Oc1[c]c(NC(=O)CN(C)C)ccc1 + [H]	113.7
acetamido	CC(=O)Nc1cccc(NC(=O)CN(C)C)c1	CC(=O)Nc1[c]c(NC(=O)CN(C)C)ccc1 + [H]	113.5
carboxy	CN(C)CC(=O)Nc1cccc(C(=O)O)c1	CN(C)CC(=O)Nc1[c]c(C(=O)O)ccc1 + [H]	114.6
cyclopropyl	CN(C)CC(=O)Nc1cccc(C2CC2)c1	CN(C)CC(=O)Nc1[c]c(C2CC2)ccc1 + [H]	112.7
methoxy	COc1cccc(NC(=O)CN(C)C)c1	COc1[c]c(NC(=O)CN(C)C)ccc1 + [H]	112.9